**Tautomeric equilibria (computed, isolated molecules, 298.15 K, ±0.6 kcal/mol)**

tautomer A: tautomer B; ΔH (A to B) (kcal/mol); ΔG (A to B) (kcal/mol)
NC(=O)c1cc(S)c(F)o1: N=C(O)c1cc(S)c(F)o1; 11.9; 12.6
COC(=O)C1CCC(N)CC1: COC(O)=C1CCC(N)CC1; 28.2; 27.7
Nc1ccc(C=CC(=O)CC(F)F)cc1: Nc1ccc(C=CC(O)=CC(F)F)cc1; 9.3; 9.7
Nc1ccc(C=CC(=O)CC(F)F)cc1: N=C1C=CC(C=CC(=O)CC(F)F)C=C1; 30.7; 30.7
Nc1ccc(C=CC(=O)CC(F)F)cc1: N=C1C=CC(C=CC(O)=CC(F)F)C=C1; 39.0; 39.4
Nc1ccc(C=CC(=O)CC(F)F)cc1: N=C1C=CC(C=CC(O)=CC(F)F)=CC1; 37.6; 37.6
O=[N+]([O-])CCCCCCc1ccccc1: [O-][N+](O)=CCCCCCc1ccccc1; 12.0; 11.6
O=[N+]([O-])CC=Cc1cccc(Cl)c1: [O-][N+](O)=CC=Cc1cccc(Cl)c1; 5.0; 5.2
CP(C)CC(=O)NCCc1ccccc1: CP(C)C=C(O)NCCc1ccccc1; 19.1; 19.4
CP(C)CC(=O)NCCc1ccccc1: CP(C)CC(O)=NCCc1ccccc1; 14.2; 14.9
CC(CCc1ccccc1)C[N+](=O)[O-]: CC(C=[N+]([O-])O)CCc1ccccc1; 11.3; 11.1
CC(=O)c1nnc(NO)nc1F: CC(O)=C1NN=C(N=O)N=C1F; 28.4; 28.3
CC(=O)c1nnc(NO)nc1F: CC(=O)c1n[nH]c(=NO)nc1F; 0.1; 0.0
CC(=O)c1nnc(NO)nc1F: CC(O)=C1N=NC(N=O)N=C1F; 33.8; 33.6
CC(=O)c1nnc(NO)nc1F: CC(O)=C1N=NC(=NO)N=C1F; 11.1; 11.6